Computed electron affinities of radicals (gas phase, 298.15 K, ±0.5 kcal/mol):

| radical | anion | electron affinity (kcal/mol) |
| --- | --- | --- |
| [CH2]C(=O)C1CCN(C=O)CC1 | [CH2-]C(=O)C1CCN(C=O)CC1 | 52.5 |
| CC(=O)[C]1CCN(C=O)CC1 | CC(=O)[C-]1CCN(C=O)CC1 | 44.7 |
| [S]c1cnco1 | [S-]c1cnco1 | 57.6 |
| COC[C]1CC(=O)NC1=O | COC[C-]1CC(=O)NC1=O | 53.7 |
| COCC1[CH]C(=O)NC1=O | COCC1[CH-]C(=O)NC1=O | 50.4 |
| COCC1CC(=O)[N]C1=O | COCC1CC(=O)[N-]C1=O | 94.7 |
| [CH2]C(=O)Nc1cccnc1CN | [CH2-]C(=O)Nc1cccnc1CN | 45.3 |
| CC(=O)[N]c1cccnc1CN | CC(=O)[N-]c1cccnc1CN | 70.5 |
| CC[CH]S(=O)(=O)NCC(C)C | CC[CH-]S(=O)(=O)NCC(C)C | 45.1 |
| CCCS(=O)(=O)[N]CC(C)C | CCCS(=O)(=O)[N-]CC(C)C | 67.6 |
| [C]#CCP(=O)(O)O | [C-]#CCP(=O)(O)O | 87.1 |
| C#CCP([O])(=O)O | C#CCP(=O)([O-])O | 102.8 |